Geometry, calculated (gas phase, Å, at the energy minimum):

COc1ccc([C@H]2CC[C@H]([SiH3])C2=O)cc1, C12H16O2Si

31
COc1ccc([C@H]2CC[C@H]([SiH3])C2=O)cc1
C 1.90 -1.30 4.66
O 1.13 -2.10 3.78
C 0.59 -1.47 2.70
C -0.17 -2.28 1.85
C -0.77 -1.73 0.73
C -0.63 -0.37 0.42
C -1.30 0.16 -0.83
C -1.23 1.67 -1.05
C 0.11 1.91 -1.77
C 0.24 0.70 -2.71
Si -0.48 1.03 -4.43
C -0.55 -0.41 -2.05
O -0.61 -1.55 -2.43
C 0.13 0.41 1.27
C 0.74 -0.12 2.41
H 2.23 -1.97 5.44
H 1.30 -0.50 5.09
H 2.77 -0.88 4.15
H -0.28 -3.33 2.09
H -1.34 -2.37 0.06
H -2.32 -0.22 -0.86
H -1.32 2.24 -0.12
H -2.05 1.97 -1.70
H 0.93 1.91 -1.05
H 0.13 2.87 -2.28
H 1.26 0.36 -2.87
H -1.91 1.36 -4.30
H -0.32 -0.15 -5.29
H 0.22 2.19 -5.01
H 0.26 1.47 1.08
H 1.32 0.52 3.05

Rotational constants (GHz): 1.515, 0.244, 0.228

COc1ccc([C@H]2CCCC2=O)cc1, C12H14O2

28
COc1ccc([C@H]2CCCC2=O)cc1
C 4.92 0.28 -0.63
O 3.83 -0.23 -1.36
C 2.60 -0.13 -0.78
C 1.53 -0.65 -1.52
C 0.25 -0.60 -1.01
C -0.01 -0.03 0.24
C -1.41 0.06 0.77
C -2.34 1.05 0.06
C -3.75 0.58 0.45
C -3.65 -0.95 0.37
C -2.20 -1.26 0.71
O -1.74 -2.36 0.89
C 1.06 0.49 0.96
C 2.37 0.44 0.46
H 5.05 -0.25 0.31
H 5.80 0.12 -1.26
H 4.81 1.35 -0.44
H 1.74 -1.10 -2.48
H -0.56 -1.02 -1.59
H -1.38 0.32 1.83
H -2.21 0.96 -1.02
H -2.14 2.08 0.34
H -4.52 0.99 -0.19
H -3.97 0.88 1.48
H -3.82 -1.30 -0.65
H -4.32 -1.50 1.02
H 0.89 0.93 1.93
H 3.17 0.85 1.06

Rotational constants (GHz): 2.028, 0.322, 0.311

CP(C)[C@H]1CC[C@H](C(C)(C)C)C1=O, C11H21OP

34
CP(C)[C@H]1CC[C@H](C(C)(C)C)C1=O
C 1.06 2.15 2.03
P -0.74 2.51 1.93
C -1.30 1.59 3.41
C -1.24 1.34 0.57
C -0.96 1.93 -0.82
C -0.56 0.73 -1.68
C 0.24 -0.16 -0.73
C 0.56 -1.60 -1.18
C 1.18 -1.55 -2.57
C -0.70 -2.46 -1.23
C 1.57 -2.22 -0.22
C -0.53 -0.00 0.58
O -0.61 -0.81 1.47
H 1.56 2.45 1.10
H 1.27 1.10 2.22
H 1.48 2.75 2.84
H -0.95 0.56 3.42
H -2.39 1.60 3.45
H -0.94 2.11 4.30
H -2.31 1.15 0.72
H -1.81 2.48 -1.22
H -0.12 2.63 -0.77
H 0.00 1.02 -2.57
H -1.45 0.19 -2.02
H 1.20 0.35 -0.55
H 1.50 -2.55 -2.87
H 2.06 -0.90 -2.59
H 0.48 -1.18 -3.32
H -1.15 -2.56 -0.24
H -1.45 -2.04 -1.91
H -0.45 -3.46 -1.59
H 2.49 -1.64 -0.20
H 1.17 -2.28 0.79
H 1.83 -3.23 -0.55

Rotational constants (GHz): 1.293, 0.435, 0.398